Reaction thermochemistry (computed, gas phase, 298.15 K, ±3 kJ/mol):

{"reaction": "C=CCC1CC=CCC1C=N → C=CCC=CC=N + C=CC=C", "reaction_enthalpy_kj_per_mol": 148, "gibbs_energy_of_reaction_kj_per_mol": 86}
{"reaction": "O=C1C=C(CO)C(=O)N1 + O → O=C1NC(=O)C(CO)C1O", "reaction_enthalpy_kj_per_mol": -40, "gibbs_energy_of_reaction_kj_per_mol": 10}
{"reaction": "CC1(C2C=COC2)CC=CCC1 → C=C(C)C1C=COC1 + C=CC=C", "reaction_enthalpy_kj_per_mol": 160, "gibbs_energy_of_reaction_kj_per_mol": 93}
{"reaction": "CS(=O)(=O)c1ccc(N=[N+]=[N-])cc1[N+](=O)[O-] + O → CS(=O)(=O)c1ccc(N=[N+]=[N-])cc1 + O[N+](=O)[O-]", "reaction_enthalpy_kj_per_mol": 91, "gibbs_energy_of_reaction_kj_per_mol": 84}
{"reaction": "CC(=O)Nc1cccc(NCC(Br)CBr)c1 → C=CCNc1cccc(NC(C)=O)c1 + BrBr", "reaction_enthalpy_kj_per_mol": 128, "gibbs_energy_of_reaction_kj_per_mol": 75}
{"reaction": "C=CCN + O=C(O)c1cccc(CO)c1 → C=CCNC(=O)c1cccc(CO)c1 + O", "reaction_enthalpy_kj_per_mol": -22, "gibbs_energy_of_reaction_kj_per_mol": -16}
{"reaction": "O=C1NC(=O)C(c2ccco2)C1Cl + Cl → O=C1CC(c2ccco2)C(=O)N1 + ClCl", "reaction_enthalpy_kj_per_mol": 102, "gibbs_energy_of_reaction_kj_per_mol": 99}